**Computed bond dissociation enthalpies (isolated molecules, 298.15 K, some bonds left out, ±2 kJ/mol)**

O=[N+]([O-])c1ccc(CO)[nH]1

{"bond": "C-H", "radicals_formed": "O=[N+]([O-])c1[c]cc(CO)[nH]1 + [H]", "bond_dissociation_enthalpy_kj_per_mol": 508}
{"bond": "C-H", "radicals_formed": "O=[N+]([O-])c1c[c]c(CO)[nH]1 + [H]", "bond_dissociation_enthalpy_kj_per_mol": 502}
{"bond": "C-C", "radicals_formed": "O=[N+]([O-])c1cc[c][nH]1 + [CH2]O", "bond_dissociation_enthalpy_kj_per_mol": 452}
{"bond": "O-H", "radicals_formed": "[O]Cc1ccc([N+](=O)[O-])[nH]1 + [H]", "bond_dissociation_enthalpy_kj_per_mol": 442}
{"bond": "N-H", "radicals_formed": "O=[N+]([O-])C1=CC=C(CO)[N]1 + [H]", "bond_dissociation_enthalpy_kj_per_mol": 402}
{"bond": "C-H", "radicals_formed": "O=[N+]([O-])c1ccc([CH]O)[nH]1 + [H]", "bond_dissociation_enthalpy_kj_per_mol": 340}
{"bond": "C-N", "radicals_formed": "O=[N+][O-] + OCc1cc[c][nH]1", "bond_dissociation_enthalpy_kj_per_mol": 338}
{"bond": "C-O", "radicals_formed": "[CH2]c1ccc([N+](=O)[O-])[nH]1 + [OH]", "bond_dissociation_enthalpy_kj_per_mol": 328}

CCCCCCCOC

{"bond": "C-H", "radicals_formed": "[CH2]CCCCCCOC + [H]", "bond_dissociation_enthalpy_kj_per_mol": 422}
{"bond": "C-H", "radicals_formed": "CCCCC[CH]COC + [H]", "bond_dissociation_enthalpy_kj_per_mol": 416}
{"bond": "C-H", "radicals_formed": "CC[CH]CCCCOC + [H]", "bond_dissociation_enthalpy_kj_per_mol": 414}
{"bond": "C-H", "radicals_formed": "CCC[CH]CCCOC + [H]", "bond_dissociation_enthalpy_kj_per_mol": 413}
{"bond": "C-H", "radicals_formed": "CCCC[CH]CCOC + [H]", "bond_dissociation_enthalpy_kj_per_mol": 412}
{"bond": "C-H", "radicals_formed": "C[CH]CCCCCOC + [H]", "bond_dissociation_enthalpy_kj_per_mol": 411}
{"bond": "C-H", "radicals_formed": "[CH2]OCCCCCCC + [H]", "bond_dissociation_enthalpy_kj_per_mol": 403}
{"bond": "C-H", "radicals_formed": "CCCCCC[CH]OC + [H]", "bond_dissociation_enthalpy_kj_per_mol": 398}
{"bond": "C-C", "radicals_formed": "[CH2]CCCC + [CH2]COC", "bond_dissociation_enthalpy_kj_per_mol": 373}
{"bond": "C-C", "radicals_formed": "[CH3] + [CH2]CCCCCOC", "bond_dissociation_enthalpy_kj_per_mol": 371}
{"bond": "C-C", "radicals_formed": "[CH2]CCC + [CH2]CCOC", "bond_dissociation_enthalpy_kj_per_mol": 370}
{"bond": "C-C", "radicals_formed": "[CH2]CC + [CH2]CCCOC", "bond_dissociation_enthalpy_kj_per_mol": 369}
{"bond": "C-C", "radicals_formed": "[CH2]C + [CH2]CCCCOC", "bond_dissociation_enthalpy_kj_per_mol": 367}
{"bond": "C-C", "radicals_formed": "[CH2]CCCCC + [CH2]OC", "bond_dissociation_enthalpy_kj_per_mol": 359}
{"bond": "C-O", "radicals_formed": "[CH2]CCCCCC + C[O]", "bond_dissociation_enthalpy_kj_per_mol": 358}
{"bond": "C-O", "radicals_formed": "CCCCCCC[O] + [CH3]", "bond_dissociation_enthalpy_kj_per_mol": 350}

N#Cc1cccc(C(=O)NCC(F)(F)F)c1

{"bond": "C-C", "radicals_formed": "[C]#N + O=C(NCC(F)(F)F)c1c[c]ccc1", "bond_dissociation_enthalpy_kj_per_mol": 555}
{"bond": "C-F", "radicals_formed": "N#Cc1cccc(C(=O)NC[C](F)F)c1 + [F]", "bond_dissociation_enthalpy_kj_per_mol": 536}
{"bond": "C-H", "radicals_formed": "N#Cc1[c]ccc(C(=O)NCC(F)(F)F)c1 + [H]", "bond_dissociation_enthalpy_kj_per_mol": 481}
{"bond": "C-H", "radicals_formed": "N#Cc1c[c]cc(C(=O)NCC(F)(F)F)c1 + [H]", "bond_dissociation_enthalpy_kj_per_mol": 476}
{"bond": "C-H", "radicals_formed": "N#Cc1[c]c(C(=O)NCC(F)(F)F)ccc1 + [H]", "bond_dissociation_enthalpy_kj_per_mol": 471}
{"bond": "C-H", "radicals_formed": "N#Cc1cc[c]c(C(=O)NCC(F)(F)F)c1 + [H]", "bond_dissociation_enthalpy_kj_per_mol": 467}
{"bond": "N-H", "radicals_formed": "N#Cc1cccc(C(=O)[N]CC(F)(F)F)c1 + [H]", "bond_dissociation_enthalpy_kj_per_mol": 451}
{"bond": "C-C", "radicals_formed": "N#Cc1c[c]ccc1 + O=[C]NCC(F)(F)F", "bond_dissociation_enthalpy_kj_per_mol": 426}
{"bond": "C-N", "radicals_formed": "N#Cc1cccc([C]=O)c1 + [NH]CC(F)(F)F", "bond_dissociation_enthalpy_kj_per_mol": 408}
{"bond": "C-N", "radicals_formed": "N#Cc1cccc(C([NH])=O)c1 + [CH2]C(F)(F)F", "bond_dissociation_enthalpy_kj_per_mol": 400}
{"bond": "C-H", "radicals_formed": "N#Cc1cccc(C(=O)N[CH]C(F)(F)F)c1 + [H]", "bond_dissociation_enthalpy_kj_per_mol": 397}
{"bond": "C-C", "radicals_formed": "[CH2]NC(=O)c1cccc(C#N)c1 + F[C](F)F", "bond_dissociation_enthalpy_kj_per_mol": 385}

COC(=O)c1ccccc1C(C)=O

{"bond": "C-H", "radicals_formed": "COC(=O)c1[c]cccc1C(C)=O + [H]", "bond_dissociation_enthalpy_kj_per_mol": 475}
{"bond": "C-H", "radicals_formed": "COC(=O)c1c[c]ccc1C(C)=O + [H]", "bond_dissociation_enthalpy_kj_per_mol": 474}
{"bond": "C-H", "radicals_formed": "COC(=O)c1cc[c]cc1C(C)=O + [H]", "bond_dissociation_enthalpy_kj_per_mol": 472}
{"bond": "C-H", "radicals_formed": "COC(=O)c1ccc[c]c1C(C)=O + [H]", "bond_dissociation_enthalpy_kj_per_mol": 470}
{"bond": "C-C", "radicals_formed": "CO[C]=O + CC(=O)c1[c]cccc1", "bond_dissociation_enthalpy_kj_per_mol": 425}
{"bond": "C-H", "radicals_formed": "[CH2]OC(=O)c1ccccc1C(C)=O + [H]", "bond_dissociation_enthalpy_kj_per_mol": 416}
{"bond": "C-H", "radicals_formed": "[CH2]C(=O)c1ccccc1C(=O)OC + [H]", "bond_dissociation_enthalpy_kj_per_mol": 402}
{"bond": "C-C", "radicals_formed": "COC(=O)c1[c]cccc1 + C[C]=O", "bond_dissociation_enthalpy_kj_per_mol": 391}
{"bond": "C-O", "radicals_formed": "[CH3] + CC(=O)c1ccccc1C([O])=O", "bond_dissociation_enthalpy_kj_per_mol": 370}
{"bond": "C-C", "radicals_formed": "COC(=O)c1ccccc1[C]=O + [CH3]", "bond_dissociation_enthalpy_kj_per_mol": 347}

CC(=O)C1CN(S)CCO1

{"bond": "C-H", "radicals_formed": "[CH2]C(=O)C1CN(S)CCO1 + [H]", "bond_dissociation_enthalpy_kj_per_mol": 410}
{"bond": "C-H", "radicals_formed": "CC(=O)C1CN(S)C[CH]O1 + [H]", "bond_dissociation_enthalpy_kj_per_mol": 409}
{"bond": "C-H", "radicals_formed": "CC(=O)C1CN(S)[CH]CO1 + [H]", "bond_dissociation_enthalpy_kj_per_mol": 396}
{"bond": "C-H", "radicals_formed": "CC(=O)C1[CH]N(S)CCO1 + [H]", "bond_dissociation_enthalpy_kj_per_mol": 396}
{"bond": "C-C", "radicals_formed": "[CH3] + O=[C]C1CN(S)CCO1", "bond_dissociation_enthalpy_kj_per_mol": 360}
{"bond": "C-C", "radicals_formed": "C[C]=O + SN1C[CH]OCC1", "bond_dissociation_enthalpy_kj_per_mol": 338}
{"bond": "S-H", "radicals_formed": "CC(=O)C1CN([S])CCO1 + [H]", "bond_dissociation_enthalpy_kj_per_mol": 299}
{"bond": "N-S", "radicals_formed": "CC(=O)C1C[N]CCO1 + [SH]", "bond_dissociation_enthalpy_kj_per_mol": 262}

NCC1CC(C(=O)O)C(=O)O1

{"bond": "O-H", "radicals_formed": "NCC1CC(C([O])=O)C(=O)O1 + [H]", "bond_dissociation_enthalpy_kj_per_mol": 471}
{"bond": "C-O", "radicals_formed": "NCC1CC([C]=O)C(=O)O1 + [OH]", "bond_dissociation_enthalpy_kj_per_mol": 467}
{"bond": "N-H", "radicals_formed": "[NH]CC1CC(C(=O)O)C(=O)O1 + [H]", "bond_dissociation_enthalpy_kj_per_mol": 421}
{"bond": "C-H", "radicals_formed": "NCC1[CH]C(C(=O)O)C(=O)O1 + [H]", "bond_dissociation_enthalpy_kj_per_mol": 420}
{"bond": "C-H", "radicals_formed": "NC[C]1CC(C(=O)O)C(=O)O1 + [H]", "bond_dissociation_enthalpy_kj_per_mol": 414}
{"bond": "C-H", "radicals_formed": "N[CH]C1CC(C(=O)O)C(=O)O1 + [H]", "bond_dissociation_enthalpy_kj_per_mol": 385}
{"bond": "C-H", "radicals_formed": "NCC1C[C](C(=O)O)C(=O)O1 + [H]", "bond_dissociation_enthalpy_kj_per_mol": 374}
{"bond": "C-N", "radicals_formed": "[NH2] + [CH2]C1CC(C(=O)O)C(=O)O1", "bond_dissociation_enthalpy_kj_per_mol": 371}
{"bond": "C-C", "radicals_formed": "NCC1C[CH]C(=O)O1 + O=[C]O", "bond_dissociation_enthalpy_kj_per_mol": 361}
{"bond": "C-C", "radicals_formed": "[CH2]N + O=C(O)C1C[CH]OC1=O", "bond_dissociation_enthalpy_kj_per_mol": 356}

O=CN1CCC(Cl)C1

{"bond": "C-H", "radicals_formed": "O=CN1C[CH]C(Cl)C1 + [H]", "bond_dissociation_enthalpy_kj_per_mol": 413}
{"bond": "C-H", "radicals_formed": "O=CN1CC[C](Cl)C1 + [H]", "bond_dissociation_enthalpy_kj_per_mol": 407}
{"bond": "C-H", "radicals_formed": "O=[C]N1CCC(Cl)C1 + [H]", "bond_dissociation_enthalpy_kj_per_mol": 394}
{"bond": "C-H", "radicals_formed": "O=CN1[CH]CC(Cl)C1 + [H]", "bond_dissociation_enthalpy_kj_per_mol": 387}
{"bond": "C-N", "radicals_formed": "[CH]=O + ClC1CC[N]C1", "bond_dissociation_enthalpy_kj_per_mol": 382}
{"bond": "C-H", "radicals_formed": "O=CN1[CH]C(Cl)CC1 + [H]", "bond_dissociation_enthalpy_kj_per_mol": 372}
{"bond": "C-Cl", "radicals_formed": "O=CN1C[CH]CC1 + [Cl]", "bond_dissociation_enthalpy_kj_per_mol": 350}

CC(C)(C)CN=CC[N+](=O)[O-]

{"bond": "C-H", "radicals_formed": "[CH2]C(C)(C)CN=CC[N+](=O)[O-] + [H]", "bond_dissociation_enthalpy_kj_per_mol": 429}
{"bond": "C-H", "radicals_formed": "CC(C)(C)CN=[C]C[N+](=O)[O-] + [H]", "bond_dissociation_enthalpy_kj_per_mol": 412}
{"bond": "C-C", "radicals_formed": "[CH]=NCC(C)(C)C + [CH2][N+](=O)[O-]", "bond_dissociation_enthalpy_kj_per_mol": 369}
{"bond": "C-C", "radicals_formed": "[CH3] + C[C](C)CN=CC[N+](=O)[O-]", "bond_dissociation_enthalpy_kj_per_mol": 369}
{"bond": "C-H", "radicals_formed": "CC(C)(C)CN=C[CH][N+](=O)[O-] + [H]", "bond_dissociation_enthalpy_kj_per_mol": 368}
{"bond": "C-H", "radicals_formed": "CC(C)(C)[CH]N=CC[N+](=O)[O-] + [H]", "bond_dissociation_enthalpy_kj_per_mol": 360}
{"bond": "C-N", "radicals_formed": "[CH2]C(C)(C)C + [N]=CC[N+](=O)[O-]", "bond_dissociation_enthalpy_kj_per_mol": 331}
{"bond": "C-C", "radicals_formed": "C[C](C)C + [CH2]N=CC[N+](=O)[O-]", "bond_dissociation_enthalpy_kj_per_mol": 318}
{"bond": "C-N", "radicals_formed": "[CH2]C=NCC(C)(C)C + O=[N+][O-]", "bond_dissociation_enthalpy_kj_per_mol": 200}